Calculated conformers of N#CCCOCC(F)(F)F (gas phase, atoms numbered as in the SMILES, hydrogens last, ±0.1 kcal/mol)

conformer: shape, relative energy (kcal/mol)
1: C2-C3-C4-O5 -66°; C3-C4-O5-C6 156°; C4-O5-C6-C7 79°; O5-C6-C7-F8 56°, 0.00
2: C2-C3-C4-O5 178°; C3-C4-O5-C6 -174°; C4-O5-C6-C7 -89°; O5-C6-C7-F8 -57°, 0.10
3: C2-C3-C4-O5 68°; C3-C4-O5-C6 -175°; C4-O5-C6-C7 -173°; O5-C6-C7-F8 -60°, 0.85
4: C2-C3-C4-O5 -176°; C3-C4-O5-C6 -119°; C4-O5-C6-C7 82°; O5-C6-C7-F8 176°, 0.97
5: C2-C3-C4-O5 -63°; C3-C4-O5-C6 -165°; C4-O5-C6-C7 -76°; O5-C6-C7-F8 -172°, 1.03